# Proton affinities, calculated (isolated molecules, 298.15 K, ±0.5 kcal/mol)

## C=CCNC=Cc1cccs1

ion formed            atom  proton affinity (kcal/mol)
C=CC[NH2+]C=Cc1cccs1  N     218.1

## OB(O)c1ccc(CCl)cc1

ion formed               atom  proton affinity (kcal/mol)
OB([OH2+])c1ccc(CCl)cc1  O     182.4

## N#Cc1ccc(C(CC2CO2)=NO)cc1

ion formed                     atom  proton affinity (kcal/mol)
N#Cc1ccc(C(CC2CO2)=[NH+]O)cc1  N     211.6
[NH+]#Cc1ccc(C(CC2CO2)=NO)cc1  N     198.5

## C#CCCC(C=O)OC(C)=O

ion formed              atom  proton affinity (kcal/mol)
C#CCCC(C=O)OC(C)=[OH+]  O     202.5
C#CCCC(C=O)[OH+]C(C)=O  O     187.2

## C=CC(OC(C)=N)C1CO1

ion formed               atom  proton affinity (kcal/mol)
C=CC(OC(C)=[NH2+])C1CO1  N     231.8
C=CC([OH+]C(C)=N)C1CO1   O     193.2